Computed positions (Å), displacements from the relaxed shape (Å), forces (kcal/mol/Å, ±0.2) and work on the way back, half of force times distance (kcal/mol), distorted molecules. Atoms in the order of the SMILES, hydrogens last

# CC#C[C@@H]1CC[C@H](S(C)(=O)=O)CC1

atom	x (Å)	y (Å)	z (Å)	dx (Å)	dy (Å)	dz (Å)	Fx (kcal/mol/Å)	Fy (kcal/mol/Å)	Fz (kcal/mol/Å)	work (kcal/mol)
C1	3.955	-0.522	0.343	-0.007	0.022	-0.127	-46.4	-39.4	88.2	5.9
C2	2.564	-0.385	0.964	-0.054	-0.011	-0.050	275.0	-34.0	-136.3	3.8
C3	1.554	-0.238	1.423	0.040	-0.005	-0.061	-271.9	30.4	137.7	9.7
C4	0.174	-0.109	2.089	0.012	-0.048	0.061	18.7	26.5	-122.4	4.3
C5	-0.759	-1.236	1.548	0.007	-0.043	-0.020	-11.2	60.5	38.1	1.7
C6	-0.978	-1.145	0.063	0.037	-0.003	-0.001	-19.4	-16.2	15.2	0.3
C7	-1.515	0.156	-0.332	0.067	-0.066	-0.014	-88.6	84.5	16.9	5.9
S8	-2.050	0.267	-2.099	-0.022	-0.047	-0.055	143.2	261.1	63.5	9.5
C9	-0.490	0.114	-2.941	0.024	-0.006	-0.002	-45.4	-24.6	-40.7	0.4
O10	-2.453	1.720	-2.348	0.061	0.079	-0.049	16.2	-96.7	15.5	3.7
O11	-2.851	-0.766	-2.348	0.004	0.053	-0.005	-130.8	-161.2	-48.4	4.4
C12	-0.719	1.452	0.166	-0.047	0.084	0.055	58.5	-111.2	-56.2	7.6
C13	-0.400	1.323	1.622	0.027	0.027	0.008	-28.4	-39.7	17.1	0.9
H14	4.221	-1.568	0.254	0.038	0.029	-0.053	-4.7	-3.5	-9.7	-0.1
H15	4.089	-0.002	-0.514	0.024	0.022	-0.034	3.3	34.0	-62.4	-1.5
H16	4.638	-0.163	1.084	-0.069	-0.019	-0.072	12.0	11.2	8.5	0.8
H17	0.262	-0.138	3.109	0.030	-0.047	-0.009	5.2	-1.3	57.1	0.1
H18	-1.706	-1.024	2.135	0.011	0.070	0.038	14.8	-16.5	-20.7	0.9
H19	-0.349	-2.160	1.836	-0.011	-0.003	-0.005	6.9	-30.5	7.2	0.0
H20	-0.079	-1.286	-0.473	-0.012	0.019	-0.019	27.2	-17.0	-10.8	0.2
H21	-1.732	-1.896	-0.158	-0.029	0.033	0.084	5.6	-6.7	-12.4	0.7
H22	-2.584	0.279	0.155	-0.017	-0.069	0.007	37.5	-7.5	-18.8	0.1
H23	-0.776	0.186	-4.012	0.026	0.008	-0.026	5.9	1.1	12.5	0.1
H24	-0.095	-0.869	-2.786	-0.014	-0.016	-0.064	8.3	-10.7	6.0	0.2
H25	0.161	0.892	-2.702	-0.006	-0.036	-0.011	21.2	26.4	12.9	0.6
H26	0.214	1.311	-0.483	-0.074	0.022	-0.078	-10.1	10.9	27.0	0.6
H27	-1.106	2.325	-0.216	0.015	0.005	-0.053	-33.0	44.4	-4.4	0.0
H28	0.277	2.068	1.894	0.036	-0.032	-0.028	25.3	27.0	14.5	0.2
H29	-1.346	1.500	2.153	0.028	0.065	0.009	5.2	-1.5	5.1	0.0

Sum of the work: 61.0 kcal/mol. Energy above the relaxed shape: 59.6 kcal/mol

# CC(=O)C[C@H](N)OC(C)=O

atom	x (Å)	y (Å)	z (Å)	dx (Å)	dy (Å)	dz (Å)	Fx (kcal/mol/Å)	Fy (kcal/mol/Å)	Fz (kcal/mol/Å)	work (kcal/mol)
C1	-2.224	0.982	2.100	0.000	0.000	0.000	-0.5	-0.5	0.4	0.0
C2	-1.757	0.407	0.790	0.000	0.000	0.000	-1.4	2.1	-1.9	0.0
O3	-2.076	0.886	-0.274	0.000	0.000	0.000	-0.4	0.5	2.3	0.0
C4	-0.877	-0.823	0.879	0.000	0.000	0.000	-2.4	-0.5	-7.5	0.0
C5	-0.061	-1.056	-0.368	0.000	0.000	0.000	-47.2	4.9	-69.5	0.0
N6	0.599	-2.316	-0.330	0.000	0.000	0.000	-4.8	3.1	-6.4	0.0
O7	0.850	0.087	-0.420	0.000	0.000	0.000	-8.0	-6.7	-3.0	0.0
C8	1.459	0.274	-1.602	0.000	0.000	0.000	1.4	-1.2	-3.9	0.0
C9	2.300	1.514	-1.590	0.000	0.000	0.000	-0.1	0.4	-0.6	0.0
O10	1.337	-0.476	-2.541	0.000	0.000	0.000	1.5	2.0	1.2	0.0
H11	-2.986	1.736	1.929	0.000	0.000	0.000	0.2	-0.2	-0.1	0.0
H12	-2.609	0.193	2.747	0.000	0.000	0.000	0.1	0.2	-0.2	0.0
H13	-1.373	1.432	2.613	0.000	0.000	0.000	0.3	0.1	0.1	0.0
H14	-1.528	-1.685	1.039	0.000	0.000	0.000	0.1	-0.2	-0.1	0.0
H15	-0.222	-0.751	1.749	0.000	0.000	0.000	1.2	0.3	0.2	0.0
H16	-0.866	-0.987	-1.524	-0.186	0.016	-0.266	60.0	-5.5	87.5	17.3
H17	1.110	-2.471	-1.187	0.000	0.000	0.000	0.1	-0.1	-0.2	0.0
H18	1.235	-2.380	0.453	0.000	0.000	0.000	0.0	1.2	0.9	0.0
H19	2.777	1.636	-2.557	0.000	0.000	0.000	-0.2	-0.1	0.4	0.0
H20	1.675	2.376	-1.367	0.000	0.000	0.000	0.0	0.0	0.0	0.0
H21	3.053	1.438	-0.809	0.000	0.000	0.000	0.2	0.0	0.4	0.0

Sum of the work: 17.3 kcal/mol. Energy above the relaxed shape: 23.4 kcal/mol